**Conformers of O=Cc1nc2ccc(-c3ccccc3)cc2[nH]1 (calculated, gas phase, atoms numbered as in the SMILES, hydrogens last, ±0.4 kJ/mol)**

| conformer | shape | relative energy (kJ/mol) |
| --- | --- | --- |
| 1 | O1-C2-C3-N4 -180°; C7-C8-C9-C10 -139° | 0.00 |
| 2 | O1-C2-C3-N4 -1°; C7-C8-C9-C10 -39° | 28.86 |